**Computed geometry (gas phase, Å, at the energy minimum)**

**CCO[C@@H]1CC[C@@H]2CSC[C@@H]2C1, C10H18OS**

30
C10H18OS
C -3.4147 0.6312 2.5438
C -2.3993 0.9792 1.4827
O -1.7500 -0.2148 1.0927
C -0.9037 -0.0736 -0.0338
C -0.5948 -1.4720 -0.5316
C 0.3209 -1.4372 -1.7515
C 1.5909 -0.6213 -1.5135
C 2.5762 -1.2912 -0.5554
S 3.6763 0.0212 0.0644
C 2.6473 1.3769 -0.5974
C 1.2924 0.7649 -0.9344
C 0.3828 0.6749 0.2900
H -2.9214 0.1894 3.4071
H -4.1357 -0.0849 2.1550
H -3.9470 1.5246 2.8667
H -2.8884 1.4310 0.6111
H -1.6777 1.7042 1.8715
H -1.4473 0.4750 -0.8190
H -1.5287 -1.9799 -0.7724
H -0.1342 -2.0265 0.2886
H -0.2219 -0.9932 -2.5903
H 0.5820 -2.4530 -2.0536
H 2.1071 -0.4798 -2.4669
H 3.1709 -2.0480 -1.0623
H 2.0673 -1.7580 0.2859
H 3.1251 1.7887 -1.4846
H 2.5703 2.1591 0.1559
H 0.7971 1.3770 -1.6947
H 0.1632 1.6837 0.6431
H 0.8948 0.1527 1.1029

Rotational constants (GHz): 1.577, 0.436, 0.387

**CCO[C@@H]1CC[C@@H]2CSC[C@H]2C1, C10H18OS**

30
C10H18OS
C 0.2711 3.8757 0.2243
C -0.8050 2.8192 0.0645
O -0.3299 1.5269 0.4017
C 0.3385 0.8636 -0.6666
C -0.6657 0.1178 -1.5443
C -1.3651 -1.0035 -0.7778
C -0.3346 -1.9495 -0.1806
C -0.9046 -3.0694 0.6740
S 0.4970 -3.6991 1.6625
C 1.5570 -2.2505 1.3171
C 0.6361 -1.1963 0.7237
C 1.3476 -0.0913 -0.0417
H 0.6405 3.8771 1.2480
H 1.1116 3.6910 -0.4436
H -0.1294 4.8636 -0.0032
H -1.2039 2.8240 -0.9548
H -1.6343 3.0220 0.7411
H 0.8734 1.6016 -1.2740
H -0.1299 -0.2990 -2.4023
H -1.3987 0.8223 -1.9412
H -1.9609 -0.5705 0.0296
H -2.0489 -1.5400 -1.4379
H 0.2508 -2.4001 -0.9927
H -1.3160 -3.8847 0.0827
H -1.6792 -2.6885 1.3398
H 2.0274 -1.9240 2.2421
H 2.3342 -2.5324 0.6058
H 0.0534 -0.7448 1.5325
H 2.0152 0.4741 0.6099
H 1.9523 -0.5352 -0.8386

Rotational constants (GHz): 1.842, 0.424, 0.387

**CCO[C@@H]1CC[C@H]2CSC[C@H]2C1, C10H18OS**

30
C10H18OS
C 1.8853 0.5848 3.3473
C 1.2361 -0.3938 2.3985
O 1.3663 0.1163 1.0874
C 1.0010 -0.8047 0.0672
C 1.4332 -0.1809 -1.2488
C 0.6425 1.0896 -1.5530
C -0.8693 0.8738 -1.4842
C -1.4174 0.0300 -2.6375
S -3.0192 -0.6428 -2.0873
C -2.7923 -0.1078 -0.3562
C -1.3061 0.1807 -0.1884
C -0.4977 -1.0904 0.0545
H 2.9382 0.7089 3.1022
H 1.3992 1.5560 3.2782
H 1.8037 0.2285 4.3733
H 0.1809 -0.5286 2.6586
H 1.7199 -1.3761 2.4608
H 1.5486 -1.7416 0.2314
H 2.4982 0.0464 -1.1999
H 1.2957 -0.9203 -2.0407
H 0.9181 1.8523 -0.8238
H 0.9187 1.4727 -2.5374
H -1.3682 1.8457 -1.5250
H -0.7524 -0.7962 -2.8846
H -1.5663 0.6299 -3.5326
H -3.1404 -0.9018 0.3028
H -3.3879 0.7856 -0.1757
H -1.1537 0.8584 0.6553
H -0.7045 -1.8196 -0.7335
H -0.8104 -1.5549 0.9913

Rotational constants (GHz): 1.657, 0.479, 0.422

**C#Cc1c(C(C)(C)CCO)csc1F, C11H13FOS**

27
C11H13FOS
C 1.7459 -0.2153 -2.8979
C 0.9264 0.3857 -2.2462
C -0.0521 1.1192 -1.5200
C -0.3668 1.0321 -0.1092
C 0.3276 0.1072 0.8704
C 1.8148 0.4739 0.9404
C -0.2634 0.2611 2.2716
C 0.2008 -1.3573 0.4114
C -1.2224 -1.8472 0.2067
O -1.2537 -3.2029 -0.2165
C -1.3664 1.8971 0.2254
S -1.9561 2.8252 -1.0991
C -0.8457 2.0450 -2.1361
F -0.8065 2.3619 -3.4206
H 2.4710 -0.7441 -3.4651
H 1.9371 1.5016 1.2834
H 2.3241 -0.1862 1.6440
H 2.2963 0.3747 -0.0305
H -0.1056 1.2710 2.6509
H 0.2346 -0.4323 2.9492
H -1.3314 0.0489 2.2987
H 0.7482 -1.4851 -0.5248
H 0.6880 -1.9941 1.1534
H -1.7823 -1.8253 1.1395
H -1.7463 -1.2071 -0.5094
H -0.8083 -3.2560 -1.0642
H -1.8078 2.0483 1.1946

Rotational constants (GHz): 0.768, 0.458, 0.401

**COC(=O)[C@@H]1SC[C@H]([Si](C)(C)C)[C@@H](O)S1, C9H18O3S2Si**

33
C9H18O3S2Si
C 1.0924 0.6743 -5.0720
O 1.9430 0.3339 -3.9691
C 1.3456 0.3837 -2.7739
O 0.1961 0.7119 -2.6101
C 2.2932 -0.0543 -1.6810
S 1.8512 -1.7123 -1.1166
C 0.3305 -1.3589 -0.1943
C 0.4847 -0.3685 0.9607
Si -1.0950 -0.3448 2.0359
C -1.7613 -2.0927 2.1319
C -0.7031 0.2233 3.7669
C -2.3741 0.7538 1.2317
C 0.7930 1.0182 0.4368
O 0.8126 1.9185 1.5229
S 2.4467 1.1608 -0.3538
H 1.7170 0.5964 -5.9538
H 0.7121 1.6851 -4.9544
H 0.2584 -0.0201 -5.1267
H 3.2915 -0.1534 -2.1022
H -0.4342 -1.0240 -0.8966
H 0.0391 -2.3407 0.1759
H 1.3179 -0.6875 1.5962
H -2.5879 -2.1279 2.8438
H -1.0007 -2.7942 2.4800
H -2.1381 -2.4506 1.1733
H 0.0615 -0.4111 4.2182
H -1.5927 0.1680 4.3968
H -0.3351 1.2473 3.7692
H -3.3189 0.7030 1.7755
H -2.5696 0.4507 0.2015
H -2.0483 1.7939 1.2228
H 0.0536 1.3101 -0.3096
H 0.9193 2.8079 1.1742

Rotational constants (GHz): 0.754, 0.258, 0.248

**COC(=O)[C@@H]1SC[C@H]([Si](C)(C)C)[C@H](O)S1, C9H18O3S2Si**

33
C9H18O3S2Si
C -3.3893 -3.7964 -0.9447
O -1.9535 -3.8051 -0.9307
C -1.3885 -2.6018 -0.9507
O -2.0212 -1.5707 -1.0238
C 0.1123 -2.6985 -0.8194
S 0.5358 -2.4631 0.9258
C 0.2626 -0.6758 1.0647
C 1.1461 0.1707 0.1565
Si 1.0576 2.0010 0.6769
C 2.1214 2.1772 2.2067
C 1.7436 3.0614 -0.6971
C -0.6900 2.5123 1.0835
C 0.8095 0.0288 -1.3277
O -0.4243 0.6114 -1.6558
S 1.0152 -1.6667 -1.9909
H -3.7641 -3.2759 -0.0679
H -3.6829 -4.8387 -0.9298
H -3.7517 -3.3028 -1.8416
H 0.4137 -3.7197 -1.0454
H -0.7944 -0.4650 0.8985
H 0.4745 -0.4695 2.1151
H 2.1859 -0.1473 0.2924
H 3.1622 1.9255 1.9983
H 1.7773 1.5293 3.0148
H 2.0943 3.2030 2.5779
H 1.1052 3.0140 -1.5796
H 2.7494 2.7486 -0.9829
H 1.8014 4.1035 -0.3787
H -1.3328 2.4068 0.2106
H -1.1106 1.9154 1.8941
H -0.7097 3.5564 1.4017
H 1.5654 0.5612 -1.9075
H -1.1203 -0.0295 -1.4432

Rotational constants (GHz): 0.787, 0.260, 0.258